# Electron affinities of radicals, computed (isolated molecules, 298.15 K, ±2 kJ/mol)

{"radical": "[CH2]C(=O)OC1CN1[Si](C)(C)C", "anion": "[CH2-]C(=O)OC1CN1[Si](C)(C)C", "electron_affinity_kj_per_mol": 199.3}